Reaction energies, calculated (isolated molecules, 298.15 K, from a machine-learned potential, ±3 kJ/mol)

| reaction | type | ΔH (kJ/mol) | Gibbs energy of reaction (kJ/mol) |
| --- | --- | --- | --- |
| COC(=O)CC(=O)CS + methylamine, CN ⇌ CN=C(CS)CC(=O)OC + water, O | imine formation with methylamine | -6 | -1 |
| COC(=O)CC(=O)CS + methanol, CO ⇌ COC(=O)CC(O)(CS)OC | addition of methanol to the carbonyl group | -56 | 1 |
| O=CN1CCC(C(=O)O)CC1 + chlorine, ClCl ⇌ O=CN1CCC(C(=O)O)C(Cl)C1 + hydrogen chloride, Cl | chlorination of a saturated carbon | -123 | -119 |
| O=CN1CCC(C(=O)O)CC1 + methylamine, CN ⇌ CNC(=O)C1CCN(C=O)CC1 + water, O | condensation of the acid with methylamine | -25 | -22 |
| CC(C)(C)CNc1cccc(C#N)c1 + methane, C ⇌ hydrogen cyanide, C#N + Cc1cccc(NCC(C)(C)C)c1 | exchange of groups with methane | 42 | 38 |
| CC(C)(C)CNc1cccc(C#N)c1 + chlorine, ClCl ⇌ CC(C)(C)CNc1cc(Cl)cc(C#N)c1 + hydrogen chloride, Cl | chlorination of the aromatic ring | -120 | -118 |
| NC(=O)C1CCC(=O)C(F)C1 + methanol, CO ⇌ COC1(O)CCC(C(N)=O)CC1F | addition of methanol to the carbonyl group | -55 | 1 |
| NC(=O)C1CCC(=O)C(F)C1 + methylamine, CN ⇌ CN=C1CCC(C(N)=O)CC1F + water, O | imine formation with methylamine | -13 | -8 |
| C=CC(O)C(=O)OCOC + hydrogen bromide, Br ⇌ COCOC(=O)C(O)C(C)Br | addition of hydrogen bromide to the C=C bond | -85 | -38 |
| C=CC(O)C(=O)OCOC + hydrogen chloride, Cl ⇌ COCOC(=O)C(O)CCCl | addition of hydrogen chloride to the C=C bond | -69 | -23 |
| CSC1CCC(C(C)C)CC1 + chlorine, ClCl ⇌ CSC1CCC(C(C)CCl)CC1 + hydrogen chloride, Cl | chlorination of a saturated carbon | -122 | -118 |
| CSC1CCC(C(C)C)CC1 + methane, C ⇌ ethane, CC + CCC1CCC(SC)CC1 | exchange of groups with methane | 13 | 8 |